Bond dissociation enthalpy by substituent, computed (gas phase, 298.15 K, machine-learned potential, ±0.5 kcal/mol)

substituent  molecule           product                       bond dissociation enthalpy (kcal/mol)
carboxy      O=CCCCCCC(=O)O     [CH2]CC=O + [CH2]CCC(=O)O     88.6
benzyl       O=CCCCCCCc1ccccc1  [CH2]CC=O + [CH2]CCCc1ccccc1  88.8
methylthio   CSCCCCCC=O         [CH2]CCSC + [CH2]CC=O         88.9
acetoxy      CC(=O)OCCCCCC=O    [CH2]CCOC(C)=O + [CH2]CC=O    89.1
cyano        N#CCCCCCC=O        [CH2]CCC#N + [CH2]CC=O        89.4

substituent      molecule                      product                               bond dissociation enthalpy (kcal/mol)
dimethylamino    CC(=O)c1cc(N(C)C)[nH]n1       CC(=O)c1[c]c(N(C)C)[nH]n1 + [H]       121.8
phenyl           CC(=O)c1cc(-c2ccccc2)[nH]n1   CC(=O)c1[c]c(-c2ccccc2)[nH]n1 + [H]   121.8
formyl           CC(=O)c1cc(C=O)[nH]n1         CC(=O)c1[c]c(C=O)[nH]n1 + [H]         122.4
methylsulfonyl   CC(=O)c1cc(S(C)(=O)=O)[nH]n1  CC(=O)c1[c]c(S(C)(=O)=O)[nH]n1 + [H]  123.1
trifluoromethyl  CC(=O)c1cc(C(F)(F)F)[nH]n1    CC(=O)c1[c]c(C(F)(F)F)[nH]n1 + [H]    123.1

substituent      molecule                product                       bond dissociation enthalpy (kcal/mol)
amino            NCNC(=O)NCC(N)=O        NCN[C]=O + [NH]CC(N)=O        94.5
methoxycarbonyl  COC(=O)CNC(=O)NCC(N)=O  COC(=O)CN[C]=O + [NH]CC(N)=O  94.5
carboxy          NC(=O)CNC(=O)NCC(=O)O   [NH]CC(N)=O + O=[C]NCC(=O)O   94.6
formyl           NC(=O)CNC(=O)NCC=O      [NH]CC(N)=O + O=[C]NCC=O      94.6
dimethylamino    CN(C)CNC(=O)NCC(N)=O    CN(C)CN[C]=O + [NH]CC(N)=O    95.9